# Acidities (computed, isolated molecules, 298.15 K, ±1.9 kJ/mol)

## NC1CN(O)CCO1

ion formed: atom; deprotonation enthalpy (kJ/mol)
- NC1CN([O-])CCO1: O; 1540
- [NH-]C1CN(O)CCO1: N; 1608

## C1CC2NNCC2N1

- C1CC2NNCC2[N-]1: N; 1603
- C1CC2N[N-]CC2N1: N; 1610
- C1CC2[N-]NCC2N1: N; 1620

## N#CCOCCN

- N#C[CH-]OCCN: C; 1553
- N#CCOCC[NH-]: N; 1600

## C#Cn1nnc(S)n1

- C#Cn1nnc([S-])n1: S; 1366
- [C-]#Cn1nnc(S)n1: C; 1476

## NCCC(O)CCO

- NCCC([O-])CCO: O; 1505
- NCCC(O)CC[O-]: O; 1515